Isomers (calculated, gas phase, 298.15 K)

C10H16N4O2S (±0.3 kcal/mol)

isomer,ΔH relative to the lowest isomer listed (kcal/mol)
CN[C@@H]1CCC[C@H]1S(=O)(=O)Nc1ccnnc1,0.8
CN[C@@H]1CCC[C@@H]1S(=O)(=O)Nc1ccnnc1,0.0

C4H9N5O3S (±0.6 kcal/mol)

isomer,ΔH relative to the lowest isomer listed (kcal/mol)
CCc1nnnn1[C@@H](O)S(N)(=O)=O,0.0
OCOCN(CNO)c1nnsn1,29.5

C5H6F2O2 (±0.19 kcal/mol)

isomer,ΔH relative to the lowest isomer listed (kcal/mol)
O=CCO/C=C/C(F)F,0.0
O=CCO/C=C\C(F)F,2.6

C12H13FN4S (±0.3 kcal/mol)

isomer,ΔH relative to the lowest isomer listed (kcal/mol)
C[C@@H](c1cc[nH]c1)[C@](C)(F)Sc1nc(C#N)c[nH]1,1.3
C[C@@H](c1cc[nH]c1)[C@@](C)(F)Sc1nc(C#N)c[nH]1,0.0